## Bond dissociation enthalpy by substituent, computed (gas phase, 298.15 K, from a machine-learned potential, ±2 kJ/mol)

| substituent | molecule | product | bond dissociation enthalpy (kJ/mol) |
| --- | --- | --- | --- |
| tert-butyl | CC(C)(C)c1cncc(S(C)(=O)=O)c1 | CC(C)(C)c1cn[c]c(S(C)(=O)=O)c1 + [H] | 452.8 |
| methyl | Cc1cncc(S(C)(=O)=O)c1 | Cc1cn[c]c(S(C)(=O)=O)c1 + [H] | 453.6 |
| ethyl | CCc1cncc(S(C)(=O)=O)c1 | CCc1cn[c]c(S(C)(=O)=O)c1 + [H] | 453.7 |
| carbamoyl | CS(=O)(=O)c1cncc(C(N)=O)c1 | CS(=O)(=O)c1[c]ncc(C(N)=O)c1 + [H] | 454.2 |
| cyclopropyl | CS(=O)(=O)c1cncc(C2CC2)c1 | CS(=O)(=O)c1[c]ncc(C2CC2)c1 + [H] | 454.4 |
| methoxycarbonyl | COC(=O)c1cncc(S(C)(=O)=O)c1 | COC(=O)c1cn[c]c(S(C)(=O)=O)c1 + [H] | 454.5 |
| phenyl | CS(=O)(=O)c1cncc(-c2ccccc2)c1 | CS(=O)(=O)c1[c]ncc(-c2ccccc2)c1 + [H] | 454.8 |
| methylthio | CSc1cncc(S(C)(=O)=O)c1 | CSc1cn[c]c(S(C)(=O)=O)c1 + [H] | 457.1 |
| acetamido | CC(=O)Nc1cncc(S(C)(=O)=O)c1 | CC(=O)Nc1cn[c]c(S(C)(=O)=O)c1 + [H] | 457.2 |
| dimethylamino | CN(C)c1cncc(S(C)(=O)=O)c1 | CN(C)c1cn[c]c(S(C)(=O)=O)c1 + [H] | 457.3 |
| chloro | CS(=O)(=O)c1cncc(Cl)c1 | CS(=O)(=O)c1[c]ncc(Cl)c1 + [H] | 457.3 |
| fluoro | CS(=O)(=O)c1cncc(F)c1 | CS(=O)(=O)c1[c]ncc(F)c1 + [H] | 458.4 |